Effects of one substituent (computed, isolated molecules, 298.15 K, from a machine-learned potential, ±0.5 kcal/mol):

**Bond dissociation enthalpy**

substituent: molecule, product, bond dissociation enthalpy (kcal/mol)
- 4-methylphenyl: Cc1ccc(C(Cl)CCO)cc1, Cc1ccc([C](Cl)CCO)cc1 + [H], 85.7
- propynyl: CC#CC(Cl)CCO, CC#C[C](Cl)CCO + [H], 85.8
- isopropenyl: C=C(C)C(Cl)CCO, C=C(C)[C](Cl)CCO + [H], 85.8
- 4-(trifluoromethyl)phenyl: OCCC(Cl)c1ccc(C(F)(F)F)cc1, OCC[C](Cl)c1ccc(C(F)(F)F)cc1 + [H], 87.1
- carbamoyl: NC(=O)C(Cl)CCO, NC(=O)[C](Cl)CCO + [H], 90.5
- 2-oxopropyl: CC(=O)CC(Cl)CCO, CC(=O)C[C](Cl)CCO + [H], 95.5
- chloro: OCCC(Cl)Cl, OCC[C](Cl)Cl + [H], 95.7
- tert-butyl: CC(C)(C)C(Cl)CCO, CC(C)(C)[C](Cl)CCO + [H], 96.4
- allyl: C=CCC(Cl)CCO, C=CC[C](Cl)CCO + [H], 96.7
- H: OCCCCl, OCC[CH]Cl + [H], 98.3

- vinyl: C=Cc1cccc(C(=O)NCC(C)C)c1, C=Cc1[c]c(C(=O)NCC(C)C)ccc1 + [H], 110.2
- isopropyl: CC(C)CNC(=O)c1cccc(C(C)C)c1, CC(C)CNC(=O)c1[c]c(C(C)C)ccc1 + [H], 110.2
- carbamoyl: CC(C)CNC(=O)c1cccc(C(N)=O)c1, CC(C)CNC(=O)c1[c]c(C(N)=O)ccc1 + [H], 110.2
- ethyl: CCc1cccc(C(=O)NCC(C)C)c1, CCc1[c]c(C(=O)NCC(C)C)ccc1 + [H], 110.5
- H: CC(C)CNC(=O)c1ccccc1, CC(C)CNC(=O)c1[c]cccc1 + [H], 110.5
- acetoxy: CC(=O)Oc1cccc(C(=O)NCC(C)C)c1, CC(=O)Oc1[c]c(C(=O)NCC(C)C)ccc1 + [H], 110.6
- cyclopropyl: CC(C)CNC(=O)c1cccc(C2CC2)c1, CC(C)CNC(=O)c1[c]c(C2CC2)ccc1 + [H], 110.8
- methylthio: CSc1cccc(C(=O)NCC(C)C)c1, CSc1[c]c(C(=O)NCC(C)C)ccc1 + [H], 110.9
- hydroxymethyl: CC(C)CNC(=O)c1cccc(CO)c1, CC(C)CNC(=O)c1[c]c(CO)ccc1 + [H], 111.0
- mercapto: CC(C)CNC(=O)c1cccc(S)c1, CC(C)CNC(=O)c1[c]c(S)ccc1 + [H], 111.3
- methoxy: COc1cccc(C(=O)NCC(C)C)c1, COc1[c]c(C(=O)NCC(C)C)ccc1 + [H], 111.7
- methoxycarbonyl: COC(=O)c1cccc(C(=O)NCC(C)C)c1, COC(=O)c1[c]c(C(=O)NCC(C)C)ccc1 + [H], 111.7
- ethynyl: C#Cc1cccc(C(=O)NCC(C)C)c1, C#Cc1[c]c(C(=O)NCC(C)C)ccc1 + [H], 111.8
- carboxy: CC(C)CNC(=O)c1cccc(C(=O)O)c1, CC(C)CNC(=O)c1[c]c(C(=O)O)ccc1 + [H], 111.8
- bromo: CC(C)CNC(=O)c1cccc(Br)c1, CC(C)CNC(=O)c1[c]c(Br)ccc1 + [H], 111.9
- chloro: CC(C)CNC(=O)c1cccc(Cl)c1, CC(C)CNC(=O)c1[c]c(Cl)ccc1 + [H], 112.3
- methylsulfonyl: CC(C)CNC(=O)c1cccc(S(C)(=O)=O)c1, CC(C)CNC(=O)c1[c]c(S(C)(=O)=O)ccc1 + [H], 112.5
- hydroxy: CC(C)CNC(=O)c1cccc(O)c1, CC(C)CNC(=O)c1[c]c(O)ccc1 + [H], 112.5
- formyl: CC(C)CNC(=O)c1cccc(C=O)c1, CC(C)CNC(=O)c1[c]c(C=O)ccc1 + [H], 112.7
- nitro: CC(C)CNC(=O)c1cccc([N+](=O)[O-])c1, CC(C)CNC(=O)c1[c]c([N+](=O)[O-])ccc1 + [H], 113.3

**Deprotonation enthalpy**

substituent: molecule, product, deprotonation enthalpy (kcal/mol)
- nitro: O=[N+]([O-])CNCO, O=[N+]([O-])[CH-]NCO, 346.5
- formyl: O=CCNCO, O=C[CH-]NCO, 349.6
- acetyl: CC(=O)CNCO, CC(=O)[CH-]NCO, 352.0
- carboxy: O=C(O)CNCO, O=C(O)[CH-]NCO, 357.3
- methoxycarbonyl: COC(=O)CNCO, COC(=O)[CH-]NCO, 358.3
- methylsulfonyl: CS(=O)(=O)CNCO, CS(=O)(=O)[CH-]NCO, 361.3
- carbamoyl: NC(=O)CNCO, NC(=O)[CH-]NCO, 362.8
- cyano: N#CCNCO, N#C[CH-]NCO, 365.8